Bond dissociation enthalpies, calculated (isolated molecules, 298.15 K, some bonds left out, from a machine-learned potential, ±0.5 kcal/mol)

O=C(O)C(=O)CCC(=O)c1ccc(Cl)cc1

{"bond": "C-O", "radicals_formed": "O=[C]C(=O)CCC(=O)c1ccc(Cl)cc1 + hydroxyl radical, [OH]", "bond_dissociation_enthalpy_kcal_per_mol": 108.3}
{"bond": "C-C", "radicals_formed": "O=[C]O + O=[C]CCC(=O)c1ccc(Cl)cc1", "bond_dissociation_enthalpy_kcal_per_mol": 82.2}
{"bond": "C-C", "radicals_formed": "O=[C]C(=O)O + [CH2]CC(=O)c1ccc(Cl)cc1", "bond_dissociation_enthalpy_kcal_per_mol": 89.5}
{"bond": "C-C", "radicals_formed": "[CH2]C(=O)C(=O)O + [CH2]C(=O)c1ccc(Cl)cc1", "bond_dissociation_enthalpy_kcal_per_mol": 78.6}
{"bond": "C-C", "radicals_formed": "[CH2]CC(=O)C(=O)O + O=[C]c1ccc(Cl)cc1", "bond_dissociation_enthalpy_kcal_per_mol": 85.7}
{"bond": "C-C", "radicals_formed": "O=[C]CCC(=O)C(=O)O + Clc1cc[c]cc1", "bond_dissociation_enthalpy_kcal_per_mol": 100.3}
{"bond": "C-Cl", "radicals_formed": "O=C(O)C(=O)CCC(=O)c1cc[c]cc1 + chlorine atom, [Cl]", "bond_dissociation_enthalpy_kcal_per_mol": 96.9}
{"bond": "C-H", "radicals_formed": "O=C(O)C(=O)[CH]CC(=O)c1ccc(Cl)cc1 + hydrogen atom, [H]", "bond_dissociation_enthalpy_kcal_per_mol": 91.9}
{"bond": "C-H", "radicals_formed": "O=C(O)C(=O)C[CH]C(=O)c1ccc(Cl)cc1 + hydrogen atom, [H]", "bond_dissociation_enthalpy_kcal_per_mol": 93.0}
{"bond": "C-H", "radicals_formed": "O=C(O)C(=O)CCC(=O)c1[c]cc(Cl)cc1 + hydrogen atom, [H]", "bond_dissociation_enthalpy_kcal_per_mol": 112.5}
{"bond": "C-H", "radicals_formed": "O=C(O)C(=O)CCC(=O)c1c[c]c(Cl)cc1 + hydrogen atom, [H]", "bond_dissociation_enthalpy_kcal_per_mol": 114.6}

O=C(O)CCC(=O)Cl

{"bond": "C-O", "radicals_formed": "O=[C]CCC(=O)Cl + hydroxyl radical, [OH]", "bond_dissociation_enthalpy_kcal_per_mol": 110.5}
{"bond": "C-C", "radicals_formed": "O=[C]O + [CH2]CC(=O)Cl", "bond_dissociation_enthalpy_kcal_per_mol": 93.4}
{"bond": "C-C", "radicals_formed": "[CH2]C(=O)O + [CH2]C(=O)Cl", "bond_dissociation_enthalpy_kcal_per_mol": 82.5}
{"bond": "C-C", "radicals_formed": "[CH2]CC(=O)O + O=[C]Cl", "bond_dissociation_enthalpy_kcal_per_mol": 87.4}
{"bond": "C-Cl", "radicals_formed": "O=[C]CCC(=O)O + chlorine atom, [Cl]", "bond_dissociation_enthalpy_kcal_per_mol": 84.9}
{"bond": "O-H", "radicals_formed": "[O]C(=O)CCC(=O)Cl + hydrogen atom, [H]", "bond_dissociation_enthalpy_kcal_per_mol": 111.2}
{"bond": "C-H", "radicals_formed": "O=C(O)[CH]CC(=O)Cl + hydrogen atom, [H]", "bond_dissociation_enthalpy_kcal_per_mol": 96.1}
{"bond": "C-H", "radicals_formed": "O=C(Cl)[CH]CC(=O)O + hydrogen atom, [H]", "bond_dissociation_enthalpy_kcal_per_mol": 94.6}